One bond to hydrogen stretched or pressed: calculated positions (Å) and forces (meV/Å, ±9); atoms in the order of the SMILES, hydrogens last

molecule,bond,relaxed length (Å),length (Å),"force on H, away from its neighbour (meV/Å)",energy above the relaxed shape (meV)
CC=C=CCc1ccc(C(F)(F)F)cc1,C2–H19,1.085,1.410,-4543,1005
C#CCC=C=Cc1ccc(Cl)cc1,C1–H14,1.061,1.273,-4784,615
C#CCC[C@H](O)[C@H](O)[C@@H]1CO1,C5–H17,1.092,1.310,-3828,514
C=C[C@H](OC/C=C/CC#N)c1ccc(C#N)cc1,C6–H25,1.085,1.303,-4098,544
COc1ccc([C@H]2CC2=O)cc1,C1–H15,1.091,0.961,6276,359
O=C(O)CCC(=O)OC(=O)CCO,C11–H20,1.089,1.199,-2679,162

**CC=C=CCc1ccc(C(F)(F)F)cc1**

26
positions, forces
C 2.048 0.899 -3.889 -115 189 -344
C 0.565 1.138 -3.878 -1607 1898 -2760
C -0.243 0.712 -2.942 60 286 -514
C -1.045 0.286 -1.998 -63 -30 60
C -1.373 1.075 -0.755 8 14 1
C -0.919 0.358 0.492 -40 -6 -14
C 0.444 0.222 0.763 17 -22 38
C 0.878 -0.451 1.893 15 17 -27
C -0.056 -1.006 2.767 17 -15 19
C 0.441 -1.727 3.982 29 7 -29
F -0.552 -2.233 4.717 -21 -15 19
F 1.251 -2.745 3.656 -6 2 1
F 1.151 -0.918 4.781 4 8 6
C -1.412 -0.886 2.510 -42 15 -29
C -1.837 -0.203 1.373 48 -5 25
H 2.361 0.359 -2.999 -68 -20 52
H 2.589 1.844 -3.933 13 0 7
H 2.335 0.317 -4.765 3 15 18
H 0.014 1.863 -4.955 1765 -2338 3473
H -1.493 -0.698 -2.089 7 6 9
H -2.451 1.238 -0.701 10 -5 -7
H -0.895 2.053 -0.819 -6 -11 2
H 1.166 0.646 0.077 7 6 -9
H 1.935 -0.550 2.099 -11 1 1
H -2.132 -1.318 3.188 4 2 2
H -2.896 -0.106 1.174 -23 1 -1

**C#CCC=C=Cc1ccc(Cl)cc1**

22
positions, forces
C -2.313 -1.333 3.765 444 1018 4716
C -2.423 -1.595 2.593 -1 -11 -24
C -2.556 -1.885 1.166 3 -24 -38
C -2.486 -0.624 0.334 -9 -11 27
C -1.584 -0.424 -0.588 34 14 -52
C -0.654 -0.218 -1.494 -21 -5 31
C 0.645 0.414 -1.224 -10 -15 7
C 1.015 0.820 0.062 48 21 -21
C 2.244 1.417 0.292 -20 -21 -39
C 3.117 1.611 -0.774 -13 3 21
Cl 4.651 2.361 -0.490 15 2 1
C 2.776 1.215 -2.058 5 0 -10
C 1.540 0.617 -2.274 3 4 -17
H -2.196 -1.067 5.004 -439 -999 -4658
H -3.513 -2.382 0.994 9 2 -2
H -1.771 -2.573 0.854 -13 12 5
H -3.226 0.141 0.538 -10 5 -1
H -0.846 -0.526 -2.516 -1 3 -7
H 0.332 0.665 0.886 -20 -5 23
H 2.532 1.731 1.283 5 10 24
H 3.467 1.374 -2.873 -4 -1 7
H 1.269 0.307 -3.274 -3 -2 5

**C#CCC[C@H](O)[C@H](O)[C@@H]1CO1**

23
positions, forces
C -0.483 3.665 -2.595 8 -22 44
C -0.230 3.128 -1.546 -8 3 -43
C 0.057 2.439 -0.290 6 23 -36
C -0.369 0.972 -0.332 -93 140 207
C -0.035 0.261 0.967 -1088 1690 2487
O 1.368 0.217 1.203 -235 129 88
C -0.598 -1.162 1.051 -92 109 252
O -0.133 -1.772 2.234 1 -22 -40
C -0.244 -1.961 -0.183 35 15 -34
C 0.413 -3.259 -0.101 -6 9 -19
O 1.166 -2.085 -0.453 1 -10 -13
H -0.701 4.147 -3.515 -1 11 -16
H -0.460 2.949 0.524 -7 -24 11
H 1.123 2.497 -0.074 8 -1 7
H 0.135 0.475 -1.163 30 -27 20
H -1.444 0.909 -0.519 20 -10 11
H -0.524 0.939 1.976 1427 -1988 -2944
H 1.743 -0.398 0.557 -31 -38 -15
H -1.688 -1.112 1.112 29 -2 -8
H 0.726 -1.372 2.415 -17 4 8
H -0.832 -1.740 -1.067 4 2 3
H 0.291 -3.964 -0.913 -2 14 5
H 0.635 -3.660 0.875 7 -6 22

**C=C[C@H](OC/C=C/CC#N)c1ccc(C#N)cc1**

32
positions, forces
C 1.502 0.512 3.018 19 24 -2
C 0.472 -0.133 2.474 -5 -2 -16
C 0.085 -0.001 1.029 32 8 -2
O -1.238 0.503 0.907 -2 40 -34
C -1.321 1.895 1.139 -33 164 121
C -0.926 2.720 -0.049 222 3515 506
C -0.679 2.216 -1.256 5 332 88
C -0.299 3.023 -2.468 19 2 -39
C -0.199 4.456 -2.197 3 -35 -11
N -0.124 5.583 -1.953 5 34 -11
C 0.146 -1.336 0.327 -3 -15 -14
C 1.391 -1.927 0.105 15 -7 3
C 1.488 -3.158 -0.524 -18 39 19
C 0.325 -3.815 -0.932 -2 -25 -14
C 0.414 -5.091 -1.581 7 -26 -15
N 0.487 -6.121 -2.107 -1 26 13
C -0.922 -3.234 -0.710 -22 -8 -6
C -1.008 -1.997 -0.084 -2 35 20
H 1.758 0.391 4.061 0 -1 0
H 2.119 1.178 2.428 -9 -14 8
H -0.148 -0.796 3.066 -11 -10 13
H 0.788 0.683 0.539 -2 -6 1
H -2.362 2.098 1.396 17 4 -8
H -0.716 2.177 2.007 2 -10 -12
H -0.848 4.005 0.152 -243 -4040 -640
H -0.758 1.148 -1.417 -9 2 40
H -1.031 2.876 -3.263 -5 -4 -3
H 0.660 2.683 -2.864 -6 3 3
H 2.290 -1.421 0.431 -5 0 -1
H 2.451 -3.612 -0.701 19 -15 -4
H -1.816 -3.751 -1.027 7 1 -1
H -1.970 -1.536 0.086 7 -11 -7

**COc1ccc([C@H]2CC2=O)cc1**

22
positions, forces
C 2.047 1.154 -3.168 5160 1187 2730
O 1.805 1.724 -1.896 22 62 150
C 1.119 0.965 -1.002 21 8 -47
C 0.645 -0.317 -1.257 8 35 2
C -0.051 -1.001 -0.260 -8 -32 -6
C -0.278 -0.427 0.983 7 0 -2
C -1.018 -1.171 2.042 13 21 0
C -2.446 -0.672 2.487 -14 -16 14
C -2.247 -1.892 1.698 -5 -32 -5
O -2.744 -2.807 1.108 8 20 11
C 0.204 0.865 1.222 -4 1 19
C 0.895 1.555 0.245 -25 -31 20
H 2.644 0.245 -3.085 113 20 33
H 2.597 1.900 -3.729 104 9 33
H 1.223 0.955 -3.621 -5402 -1292 -2922
H 0.802 -0.792 -2.213 -6 -3 -8
H -0.424 -1.997 -0.461 0 8 5
H -0.426 -1.583 2.853 -7 -2 -1
H -2.693 -0.760 3.536 1 6 -14
H -2.837 0.199 1.980 1 8 -2
H 0.027 1.330 2.183 4 -2 -11
H 1.270 2.553 0.420 10 23 2

**O=C(O)CCC(=O)OC(=O)CCO**

23
positions, forces
O -0.604 -1.778 -1.350 11 -9 22
C -0.760 -1.311 -2.449 -28 2 -39
O -1.696 -1.753 -3.306 5 3 16
C 0.045 -0.181 -3.030 29 -7 29
C 1.140 0.251 -2.074 -27 31 -19
C 0.551 0.767 -0.791 -42 34 27
O -0.511 1.319 -0.686 57 -8 -45
O 1.397 0.581 0.252 -9 -11 -3
C 0.899 0.867 1.534 -71 16 -62
O 1.421 1.728 2.173 -23 -30 -12
C -0.173 -0.067 2.003 -1717 -67 -1619
C -0.720 0.348 3.357 -98 19 -35
O 0.251 0.265 4.380 30 11 -39
H -2.172 -2.461 -2.854 2 3 -3
H 0.459 -0.509 -3.982 -1 6 -16
H -0.640 0.639 -3.242 2 3 2
H 1.725 1.061 -2.512 -2 -12 -1
H 1.819 -0.565 -1.847 12 -22 3
H 0.273 -1.062 2.058 -64 -18 -68
H -1.036 -0.108 1.172 1936 83 1850
H -1.524 -0.328 3.639 6 -2 1
H -1.135 1.357 3.290 5 -12 4
H 0.911 0.937 4.188 -13 -15 10